**Computed proton affinities (isolated molecules, 298.15 K, from a machine-learned potential, ±0.5 kcal/mol)**

CC(=O)NCN(C)C(=O)CC(=O)O

| ion formed | atom | proton affinity (kcal/mol) |
| --- | --- | --- |
| CC(=O)NCN(C)C(=[OH+])CC(=O)O | O | 225.1 |
| CC(=[OH+])NCN(C)C(=O)CC(=O)O | O | 220.7 |

CC(=O)NCN(C)C(=O)CC(C)C

| ion formed | atom | proton affinity (kcal/mol) |
| --- | --- | --- |
| CC(=O)NCN(C)C(=[OH+])CC(C)C | O | 228.2 |
| CC(=[OH+])NCN(C)C(=O)CC(C)C | O | 226.9 |

CC(=O)NCN(C)C(=O)CC(N)=O

| ion formed | atom | proton affinity (kcal/mol) |
| --- | --- | --- |
| CC(=O)NCN(C)C(=[OH+])CC(N)=O | O | 229.6 |
| CC(=O)NCN(C)C(=O)CC(N)=[OH+] | O | 227.5 |
| CC(=[OH+])NCN(C)C(=O)CC(N)=O | O | 227.0 |

CC(=O)NCN(C)C(=O)CCO

| ion formed | atom | proton affinity (kcal/mol) |
| --- | --- | --- |
| CC(=O)NCN(C)C(=[OH+])CCO | O | 226.3 |
| CC(=[OH+])NCN(C)C(=O)CCO | O | 221.2 |

CC(=O)NCN(C)C(=O)CCl

| ion formed | atom | proton affinity (kcal/mol) |
| --- | --- | --- |
| CC(=[OH+])NCN(C)C(=O)CCl | O | 222.0 |
| CC(=O)NCN(C)C(=[OH+])CCl | O | 222.0 |

CC(=O)NCN(C)C(=O)CF

| ion formed | atom | proton affinity (kcal/mol) |
| --- | --- | --- |
| CC(=O)NCN(C)C(=[OH+])CF | O | 222.2 |
| CC(=[OH+])NCN(C)C(=O)CF | O | 222.0 |

CC(=O)NCN(C)C(=O)CS

| ion formed | atom | proton affinity (kcal/mol) |
| --- | --- | --- |
| CC(=O)NCN(C)C(=[OH+])CS | O | 225.3 |
| CC(=[OH+])NCN(C)C(=O)CS | O | 224.8 |
| CC(=O)NCN(C)C(=O)C[SH2+] | S | 200.9 |

CC(=O)NCN(C)C(=O)C[N+](=O)[O-]

| ion formed | atom | proton affinity (kcal/mol) |
| --- | --- | --- |
| CC(=O)NCN(C)C(=[OH+])C[N+](=O)[O-] | O | 219.2 |
| CC(=[OH+])NCN(C)C(=O)C[N+](=O)[O-] | O | 218.7 |

CC(=O)NCN(C)C(=O)Cc1ccccc1

| ion formed | atom | proton affinity (kcal/mol) |
| --- | --- | --- |
| CC(=O)NCN(C)C(=[OH+])Cc1ccccc1 | O | 228.4 |

CC(=O)NCN(C)C(C)=O

| ion formed | atom | proton affinity (kcal/mol) |
| --- | --- | --- |
| CC(=O)NCN(C)C(C)=[OH+] | O | 226.7 |
| CC(=O)N(C)CNC(C)=[OH+] | O | 226.2 |

CC(=O)OCC(=O)N(C)C

| ion formed | atom | proton affinity (kcal/mol) |
| --- | --- | --- |
| CC(=O)OCC(=[OH+])N(C)C | O | 221.3 |